# Vibrations, computed (isolated molecules, harmonic)

## O=Cc1cccc(/C=C/CCO)c1, C11H12O2

Frequencies (harmonic, cm-1): 20, 56, 77, 96, 115, 159, 211, 226, 268, 315, 332, 374, 424, 436, 446, 490, 570, 617, 659, 698, 771, 793, 840, 880, 924, 929, 937, 978, 995, 1001, 1012, 1022, 1029, 1093, 1108, 1132, 1167, 1186, 1206, 1224, 1259, 1302, 1324, 1347, 1349, 1375, 1382, 1418, 1429, 1478, 1484, 1515, 1520, 1631, 1650, 1704, 1756, 2932, 3007, 3036, 3093, 3109, 3138, 3145, 3175, 3179, 3198, 3206, 3807
Zero-point energy: 5.565 eV
Entropy at 298.15 K (vibrations below 60 cm^-1 counted as 60): 468.2 J/(mol K)
Rotational constants (GHz): 1.373, 0.366, 0.311

## O=Cc1cccc(/C=C/CCl)c1, C10H9ClO

Frequencies (harmonic, cm-1): 21, 63, 93, 109, 126, 192, 228, 274, 302, 344, 440, 442, 460, 549, 620, 656, 694, 726, 786, 806, 852, 919, 929, 939, 974, 991, 1002, 1015, 1022, 1106, 1111, 1172, 1184, 1192, 1263, 1282, 1318, 1328, 1344, 1359, 1417, 1472, 1493, 1523, 1634, 1649, 1707, 1756, 2933, 3090, 3147, 3153, 3175, 3177, 3187, 3191, 3208
Zero-point energy: 4.410 eV
Entropy at 298.15 K (vibrations below 60 cm^-1 counted as 60): 446.6 J/(mol K)
Rotational constants (GHz): 2.015, 0.291, 0.261

## O=Cc1cccc(/C=C\CCl)c1, C10H9ClO

Frequencies (harmonic, cm-1): 41, 56, 87, 131, 150, 222, 227, 268, 325, 417, 442, 456, 467, 558, 651, 662, 694, 722, 789, 796, 830, 928, 933, 944, 955, 996, 1008, 1015, 1025, 1054, 1104, 1177, 1184, 1194, 1253, 1273, 1291, 1327, 1349, 1409, 1440, 1471, 1501, 1524, 1627, 1652, 1693, 1757, 2936, 3102, 3154, 3164, 3173, 3178, 3185, 3197, 3212
Zero-point energy: 4.425 eV
Entropy at 298.15 K (vibrations below 60 cm^-1 counted as 60): 440.1 J/(mol K)
Rotational constants (GHz): 1.141, 0.520, 0.368

## O=Cc1cccc(/C=C\CF)c1, C10H9FO

Frequencies (harmonic, cm-1): 48, 72, 91, 140, 154, 223, 238, 274, 355, 426, 443, 459, 481, 597, 658, 665, 709, 766, 792, 830, 933, 943, 951, 974, 1001, 1009, 1013, 1025, 1031, 1099, 1108, 1182, 1186, 1248, 1261, 1287, 1329, 1350, 1399, 1410, 1451, 1471, 1523, 1527, 1627, 1652, 1692, 1756, 2939, 3075, 3128, 3153, 3178, 3183, 3184, 3198, 3212
Zero-point energy: 4.470 eV
Entropy at 298.15 K (vibrations below 60 cm^-1 counted as 60): 431.1 J/(mol K)
Rotational constants (GHz): 1.361, 0.638, 0.448

## O=Cc1cccc(/C=C/CS)c1, C10H10OS

Frequencies (harmonic, cm-1): 14, 62, 93, 108, 123, 191, 226, 242, 280, 306, 343, 439, 442, 457, 550, 618, 656, 692, 712, 770, 798, 824, 850, 927, 936, 958, 988, 1000, 1010, 1017, 1021, 1097, 1111, 1172, 1192, 1193, 1264, 1270, 1319, 1326, 1344, 1359, 1418, 1470, 1481, 1523, 1634, 1649, 1702, 1756, 2706, 2932, 3063, 3121, 3142, 3169, 3178, 3188, 3192, 3208
Zero-point energy: 4.639 eV
Entropy at 298.15 K (vibrations below 60 cm^-1 counted as 60): 455.0 J/(mol K)
Rotational constants (GHz): 1.982, 0.297, 0.266

## O=[N+]([O-])C/C=C/c1cccc(CO)c1, C10H11NO3

Frequencies (harmonic, cm-1): 17, 22, 38, 58, 85, 114, 160, 213, 265, 295, 316, 331, 391, 433, 453, 486, 530, 605, 621, 659, 702, 740, 782, 799, 850, 908, 927, 931, 945, 987, 993, 1001, 1004, 1016, 1066, 1118, 1130, 1188, 1192, 1209, 1216, 1271, 1311, 1315, 1338, 1349, 1357, 1384, 1408, 1422, 1470, 1482, 1513, 1528, 1615, 1637, 1652, 1709, 3027, 3084, 3092, 3145, 3171, 3175, 3177, 3188, 3197, 3206, 3833
Zero-point energy: 5.384 eV
Entropy at 298.15 K (vibrations below 60 cm^-1 counted as 60): 490.1 J/(mol K)
Rotational constants (GHz): 1.596, 0.252, 0.226